# Computed conformers (gas phase, atoms numbered as in the SMILES, hydrogens last, ±0.4 kJ/mol)

## CNCC(=O)N[C@]1(C(F)F)CC[C@H]1C(=O)c1cn[nH]n1

| conformer | shape | relative energy (kJ/mol) |
| --- | --- | --- |
| 1 | C1-N2-C3-C4 -83°; N2-C3-C4-O5 167°; C3-C4-N6-C7 -176°; C4-N6-C7-C8 72°; N6-C7-C8-F9 179° | 0.0 |
| 2 | C1-N2-C3-C4 -167°; N2-C3-C4-O5 -165°; C3-C4-N6-C7 172°; C4-N6-C7-C8 -178°; N6-C7-C8-F9 55° | 2.7 |
| 3 | C1-N2-C3-C4 -172°; N2-C3-C4-O5 -158°; C3-C4-N6-C7 -178°; C4-N6-C7-C8 92°; N6-C7-C8-F9 -61° | 7.6 |
| 4 | C1-N2-C3-C4 -165°; N2-C3-C4-O5 -164°; C3-C4-N6-C7 171°; C4-N6-C7-C8 -87°; N6-C7-C8-F9 51° | 12.8 |
| 5 | C1-N2-C3-C4 -68°; N2-C3-C4-O5 -27°; C3-C4-N6-C7 171°; C4-N6-C7-C8 -85°; N6-C7-C8-F9 -173° | 17.1 |

## CNCC(=O)N[C@]1(C(F)F)CC[C@@H]1C(=O)c1cn[nH]n1

| conformer | shape | relative energy (kJ/mol) |
| --- | --- | --- |
| 1 | C1-N2-C3-C4 -174°; N2-C3-C4-O5 -151°; C3-C4-N6-C7 -164°; C4-N6-C7-C8 -80°; N6-C7-C8-F9 -64° | 0.0 |
| 2 | C1-N2-C3-C4 -84°; N2-C3-C4-O5 165°; C3-C4-N6-C7 -171°; C4-N6-C7-C8 -77°; N6-C7-C8-F9 -179° | 0.6 |
| 3 | C1-N2-C3-C4 169°; N2-C3-C4-O5 165°; C3-C4-N6-C7 178°; C4-N6-C7-C8 69°; N6-C7-C8-F9 66°; hydrogen bond N6-H···O15 2.15 Å | 7.6 |
| 4 | C1-N2-C3-C4 83°; N2-C3-C4-O5 -164°; C3-C4-N6-C7 175°; C4-N6-C7-C8 70°; N6-C7-C8-F9 65°; hydrogen bond N6-H···O15 2.02 Å | 9.7 |
| 5 | C1-N2-C3-C4 69°; N2-C3-C4-O5 26°; C3-C4-N6-C7 -169°; C4-N6-C7-C8 -66°; N6-C7-C8-F9 -179° | 10.0 |

## CNCC(=O)N[C@]1(NC)SC[C@H](C(=O)O)[C@@H]1Cl

| conformer | shape | relative energy (kJ/mol) |
| --- | --- | --- |
| 1 | C1-N2-C3-C4 86°; N2-C3-C4-O5 -161°; C3-C4-N6-C7 -178°; C4-N6-C7-N8 -56°; N6-C7-N8-C9 -60°; hydrogen bond N8-H···O5 2.18 Å | 0.0 |
| 2 | C1-N2-C3-C4 -78°; N2-C3-C4-O5 154°; C3-C4-N6-C7 170°; C4-N6-C7-N8 62°; N6-C7-N8-C9 39°; hydrogen bond N6-H···N2 2.16 Å | 6.0 |
| 3 | C1-N2-C3-C4 -166°; N2-C3-C4-O5 -168°; C3-C4-N6-C7 171°; C4-N6-C7-N8 61°; N6-C7-N8-C9 39° | 12.1 |
| 4 | C1-N2-C3-C4 -162°; N2-C3-C4-O5 31°; C3-C4-N6-C7 -169°; C4-N6-C7-N8 -60°; N6-C7-N8-C9 -60°; hydrogen bond N8-H···O5 2.19 Å | 12.9 |
| 5 | C1-N2-C3-C4 -84°; N2-C3-C4-O5 165°; C3-C4-N6-C7 -171°; C4-N6-C7-N8 -63°; N6-C7-N8-C9 175°; hydrogen bond N8-H···O5 2.11 Å | 20.8 |

## CNCC(=O)N[C@H]1CCCC[C@H](Sc2cc[nH]c2OC)C1

| conformer | shape | relative energy (kJ/mol) |
| --- | --- | --- |
| 1 | C1-N2-C3-C4 84°; N2-C3-C4-O5 -161°; C3-C4-N6-C7 179°; C4-N6-C7-C8 83°; C11-C12-S13-C14 -180°; hydrogen bond N6-H···N2 2.16 Å | 0.0 |
| 2 | C1-N2-C3-C4 -70°; N2-C3-C4-O5 -25°; C3-C4-N6-C7 167°; C4-N6-C7-C8 164°; C11-C12-S13-C14 172° | 2.9 |
| 3 | C1-N2-C3-C4 -68°; N2-C3-C4-O5 -30°; C3-C4-N6-C7 174°; C4-N6-C7-C8 160°; C11-C12-S13-C14 65° | 6.1 |
| 4 | C1-N2-C3-C4 160°; N2-C3-C4-O5 -35°; C3-C4-N6-C7 177°; C4-N6-C7-C8 77°; C11-C12-S13-C14 -62° | 7.0 |
| 5 | C1-N2-C3-C4 -68°; N2-C3-C4-O5 -29°; C3-C4-N6-C7 174°; C4-N6-C7-C8 163°; C11-C12-S13-C14 -174° | 9.8 |

## CNCC(=O)N[C@H]1CCCC[C@@H](Sc2cc[nH]c2OC)C1

| conformer | shape | relative energy (kJ/mol) |
| --- | --- | --- |
| 1 | C1-N2-C3-C4 84°; N2-C3-C4-O5 -162°; C3-C4-N6-C7 177°; C4-N6-C7-C8 163°; C11-C12-S13-C14 57° | 0.0 |
| 2 | C1-N2-C3-C4 -68°; N2-C3-C4-O5 -30°; C3-C4-N6-C7 171°; C4-N6-C7-C8 163°; C11-C12-S13-C14 77° | 6.2 |
| 3 | C1-N2-C3-C4 168°; N2-C3-C4-O5 162°; C3-C4-N6-C7 -179°; C4-N6-C7-C8 158°; C11-C12-S13-C14 -68° | 6.3 |
| 4 | C1-N2-C3-C4 -167°; N2-C3-C4-O5 -162°; C3-C4-N6-C7 179°; C4-N6-C7-C8 -67°; C11-C12-S13-C14 73°; hydrogen bond N6-H···N2 2.17 Å | 10.9 |
| 5 | C1-N2-C3-C4 82°; N2-C3-C4-O5 -159°; C3-C4-N6-C7 -177°; C4-N6-C7-C8 -65°; C11-C12-S13-C14 55°; hydrogen bond N6-H···N2 2.16 Å | 10.9 |

## CNCC(=O)Nc1cn[nH]n1

| conformer | shape | relative energy (kJ/mol) |
| --- | --- | --- |
| 1 | C1-N2-C3-C4 83°; N2-C3-C4-O5 -161°; C3-C4-N6-C7 179°; C4-N6-C7-C8 0° | 0.0 |
| 2 | C1-N2-C3-C4 -166°; N2-C3-C4-O5 -161°; C3-C4-N6-C7 179°; C4-N6-C7-C8 -1° | 3.4 |
| 3 | C1-N2-C3-C4 68°; N2-C3-C4-O5 27°; C3-C4-N6-C7 -176°; C4-N6-C7-C8 0° | 11.2 |
| 4 | C1-N2-C3-C4 -161°; N2-C3-C4-O5 33°; C3-C4-N6-C7 -175°; C4-N6-C7-C8 -1° | 14.0 |
| 5 | C1-N2-C3-C4 64°; N2-C3-C4-O5 -160°; C3-C4-N6-C7 179°; C4-N6-C7-C8 -2° | 19.1 |